# Calculated heats of reaction (gas phase, 298.15 K, ±3 kJ/mol)

reaction: type | reaction enthalpy (kJ/mol) | Gibbs energy of reaction (kJ/mol)
- NC1CCCC(S)N1 + chlorine, ClCl → NC1CC(Cl)CC(S)N1 + hydrogen chloride, Cl: chlorination of a saturated carbon | -129.3 | -126.6
- NC1CCCC(S)N1 + chlorine, ClCl → NC1NC(S)CCC1Cl + hydrogen chloride, Cl: chlorination of a saturated carbon | -127.5 | -126.0